Computed conformers (isolated molecules, atoms numbered as in the SMILES, hydrogens last, from a machine-learned potential, ±0.1 kcal/mol)

C=CC/N=C\S

| conformer | shape | relative energy (kcal/mol) |
| --- | --- | --- |
| 1 | C1-C2-C3-N4 -1°; C2-C3-N4-C5 -179°; N4-C5-S6-H13 179° | 0.00 |
| 2 | C1-C2-C3-N4 -122°; C2-C3-N4-C5 95°; N4-C5-S6-H13 174° | 0.36 |
| 3 | C1-C2-C3-N4 -4°; C2-C3-N4-C5 96°; N4-C5-S6-H13 175° | 0.46 |
| 4 | C1-C2-C3-N4 121°; C2-C3-N4-C5 90°; N4-C5-S6-H13 176° | 0.73 |
| 5 | C1-C2-C3-N4 -1°; C2-C3-N4-C5 179°; N4-C5-S6-H13 1° | 0.87 |

13
C=CC/N=C\S conformer 1, 0.00 kcal/mol
C 0.6191 0.0376 2.3398
C -0.0911 -0.7662 1.5529
C -0.3175 -0.5531 0.0879
N 0.3186 0.6536 -0.4069
C 0.1749 0.9309 -1.6315
S -0.7445 -0.0468 -2.7920
H 0.7370 -0.1834 3.3904
H 1.0885 0.9254 1.9438
H -0.5578 -1.6530 1.9661
H -1.3960 -0.5103 -0.1116
H 0.0572 -1.4218 -0.4685
H 0.6330 1.8242 -2.0399
H -0.5216 0.7629 -3.8306

13
C=CC/N=C\S conformer 2, 0.36 kcal/mol
C -2.0479 -0.4408 0.2856
C -1.1093 0.2766 0.8989
C -0.0654 1.0691 0.1728
N 1.2629 0.6215 0.5762
C 1.8531 -0.2393 -0.1367
S 1.2257 -0.9806 -1.6272
H -2.1035 -0.4853 -0.7942
H -2.7830 -1.0000 0.8457
H -1.0576 0.3001 1.9806
H -0.2221 0.9866 -0.9086
H -0.1430 2.1223 0.4429
H 2.8331 -0.5936 0.1622
H 2.3569 -1.6366 -1.8983

13
C=CC/N=C\S conformer 3, 0.46 kcal/mol
C -1.6198 0.9844 0.5284
C -1.1463 -0.1569 1.0212
C -0.2125 -1.0919 0.3083
N 0.0682 -0.6765 -1.0514
C 1.1203 -0.0150 -1.2808
S 2.3288 0.4893 -0.0769
H -2.2885 1.6006 1.1109
H -1.3568 1.3216 -0.4639
H -1.4326 -0.4726 2.0178
H -0.6727 -2.0802 0.2626
H 0.7055 -1.2000 0.9014
H 1.3368 0.3030 -2.2947
H 3.1696 0.9942 -0.9830

13
C=CC/N=C\S conformer 4, 0.73 kcal/mol
C -2.1481 -0.1598 -1.2287
C -0.9122 0.0884 -0.8026
C -0.5270 0.1267 0.6460
N 0.5024 -0.8688 0.9268
C 1.7143 -0.5325 0.8055
S 2.3113 1.0766 0.3292
H -2.3891 -0.1721 -2.2814
H -2.9509 -0.3556 -0.5304
H -0.1165 0.2711 -1.5161
H -1.3953 -0.1035 1.2603
H -0.1804 1.1329 0.9143
H 2.4921 -1.2636 0.9944
H 3.5994 0.7601 0.4827

CS(=O)(=O)c1ccc(C2CC2)o1

| conformer | shape | relative energy (kcal/mol) |
| --- | --- | --- |
| 1 | C1-S2-C5-C6 111°; C7-C8-C9-C10 145° | 0.00 |
| 2 | C1-S2-C5-C6 114°; C7-C8-C9-C10 -15° | 0.82 |
| 3 | C1-S2-C5-C6 -111°; C7-C8-C9-C10 -85° | 0.87 |

C=CC/C=C/OCC(=C)S(C)(=O)=O

| conformer | shape | relative energy (kcal/mol) |
| --- | --- | --- |
| 1 | C1-C2-C3-C4 117°; C2-C3-C4-C5 117°; C4-C5-O6-C7 1°; C5-O6-C7-C8 178°; O6-C7-C8-C9 116° | 0.00 |
| 2 | C1-C2-C3-C4 -6°; C2-C3-C4-C5 117°; C4-C5-O6-C7 3°; C5-O6-C7-C8 75°; O6-C7-C8-C9 -126° | 0.27 |
| 3 | C1-C2-C3-C4 122°; C2-C3-C4-C5 -120°; C4-C5-O6-C7 -2°; C5-O6-C7-C8 180°; O6-C7-C8-C9 114° | 0.60 |
| 4 | C1-C2-C3-C4 123°; C2-C3-C4-C5 -115°; C4-C5-O6-C7 0°; C5-O6-C7-C8 -178°; O6-C7-C8-C9 -114° | 0.69 |
| 5 | C1-C2-C3-C4 10°; C2-C3-C4-C5 -113°; C4-C5-O6-C7 160°; C5-O6-C7-C8 -70°; O6-C7-C8-C9 115° | 1.26 |

C=CC/C=C\OCC(=C)S(C)(=O)=O

| conformer | shape | relative energy (kcal/mol) |
| --- | --- | --- |
| 1 | C1-C2-C3-C4 117°; C2-C3-C4-C5 109°; C4-C5-O6-C7 161°; C5-O6-C7-C8 161°; O6-C7-C8-C9 119° | 0.00 |
| 2 | C1-C2-C3-C4 119°; C2-C3-C4-C5 107°; C4-C5-O6-C7 162°; C5-O6-C7-C8 160°; O6-C7-C8-C9 118° | 0.00 |
| 3 | C1-C2-C3-C4 120°; C2-C3-C4-C5 106°; C4-C5-O6-C7 171°; C5-O6-C7-C8 166°; O6-C7-C8-C9 119° | 0.02 |
| 4 | C1-C2-C3-C4 -121°; C2-C3-C4-C5 122°; C4-C5-O6-C7 166°; C5-O6-C7-C8 -69°; O6-C7-C8-C9 117° | 0.11 |
| 5 | C1-C2-C3-C4 9°; C2-C3-C4-C5 -116°; C4-C5-O6-C7 160°; C5-O6-C7-C8 163°; O6-C7-C8-C9 119° | 0.12 |

COC[C@@H]1C(=O)N[C@H]1C=O

| conformer | shape | relative energy (kcal/mol) |
| --- | --- | --- |
| 1 | C1-O2-C3-C4 -176°; O2-C3-C4-C5 52°; N7-C8-C9-O10 -151° | 0.00 |
| 2 | C1-O2-C3-C4 178°; O2-C3-C4-C5 170°; N7-C8-C9-O10 -5° | 0.05 |
| 3 | C1-O2-C3-C4 -179°; O2-C3-C4-C5 170°; N7-C8-C9-O10 -136° | 0.91 |
| 4 | C1-O2-C3-C4 -111°; O2-C3-C4-C5 49°; N7-C8-C9-O10 -150° | 1.03 |

19
COC[C@@H]1C(=O)N[C@H]1C=O conformer 1, 0.00 kcal/mol
C -2.1591 1.9323 0.1540
O -1.0563 1.1080 -0.1533
C -0.5670 0.4463 0.9874
C 0.6658 -0.3227 0.5914
C 1.7471 0.4958 -0.1385
O 2.3696 1.4911 0.0986
N 1.7202 -0.3640 -1.2120
C 0.5870 -1.1534 -0.7267
C 0.8926 -2.6122 -0.5396
O 0.0716 -3.4874 -0.6538
H -2.9853 1.3451 0.5650
H -2.4775 2.4017 -0.7713
H -1.8805 2.7057 0.8746
H -1.3284 -0.2294 1.3952
H -0.2989 1.1701 1.7657
H 1.0649 -0.8790 1.4400
H 2.0401 -0.2081 -2.1541
H -0.3445 -1.0089 -1.2688
H 1.9388 -2.8312 -0.2537

19
COC[C@@H]1C(=O)N[C@H]1C=O conformer 2, 0.05 kcal/mol
C -3.0190 0.3699 -0.2827
O -1.6965 0.4800 0.1986
C -0.7533 0.2699 -0.8272
C 0.6161 0.4512 -0.2332
C 1.8034 0.0263 -1.1185
O 2.2768 0.4173 -2.1485
N 2.1237 -1.0036 -0.2676
C 1.1110 -0.6708 0.7239
C 1.6328 -0.1728 2.0410
O 2.8049 -0.1370 2.3222
H -3.2176 1.1178 -1.0552
H -3.2045 -0.6242 -0.6997
H -3.6841 0.5365 0.5588
H -0.9014 0.9836 -1.6450
H -0.8572 -0.7419 -1.2402
H 0.7347 1.4562 0.1709
H 3.0043 -1.4764 -0.1425
H 0.3676 -1.4524 0.8972
H 0.8580 0.1704 2.7476

19
COC[C@@H]1C(=O)N[C@H]1C=O conformer 3, 0.91 kcal/mol
C 1.2761 1.5679 -2.2611
O 0.3554 0.7673 -1.5521
C 0.3529 1.0706 -0.1792
C -0.6441 0.1627 0.4897
C -0.6175 0.1857 2.0282
O -0.7823 1.0171 2.8764
N -0.2952 -1.1473 2.0715
C -0.2225 -1.3293 0.6208
C -1.2383 -2.3070 0.0944
O -0.9959 -3.1542 -0.7262
H 1.0270 2.6287 -2.1683
H 2.2951 1.4122 -1.8953
H 1.2207 1.2746 -3.3045
H 1.3519 0.9174 0.2507
H 0.0733 2.1162 -0.0076
H -1.6406 0.3056 0.0728
H -0.0312 -1.7436 2.8383
H 0.7665 -1.5559 0.2267
H -2.2512 -2.1885 0.5249

19
COC[C@@H]1C(=O)N[C@H]1C=O conformer 4, 1.03 kcal/mol
C -1.8405 -1.8831 0.6420
O -0.4664 -1.5468 0.5399
C -0.1089 -0.4156 1.3075
C 0.2399 0.7440 0.4017
C -0.7878 1.0414 -0.7040
O -1.9650 1.2708 -0.7358
N 0.1652 0.8940 -1.6817
C 1.2164 0.4304 -0.7737
C 2.4535 1.2826 -0.7837
O 3.5598 0.8578 -0.5631
H -2.0954 -2.1605 1.6674
H -2.0029 -2.7380 -0.0075
H -2.4761 -1.0559 0.3210
H 0.7520 -0.6751 1.9265
H -0.9269 -0.1192 1.9686
H 0.5130 1.6303 0.9765
H 0.0379 0.7141 -2.6646
H 1.4594 -0.6270 -0.8536
H 2.2726 2.3557 -0.9835

CS[C@@H]1CCC[C@@H]1C#N

| conformer | shape | relative energy (kcal/mol) |
| --- | --- | --- |
| 1 | C1-S2-C3-C4 -176° | 0.00 |
| 2 | C1-S2-C3-C4 40° | 0.42 |
| 3 | C1-S2-C3-C4 -74° | 0.81 |
| 4 | C1-S2-C3-C4 -66° | 0.86 |
| 5 | C1-S2-C3-C4 63° | 1.18 |